## Reaction energies, calculated (isolated molecules, 298.15 K, ±0.8 kcal/mol)

reaction,reaction enthalpy (kcal/mol)
CC(=O)Nc1ccc(CN)cc1 + ClCl → CC(=O)Nc1ccc(C(N)Cl)cc1 + Cl,-34.3
CC(=O)Nc1ccc(CN)cc1 + ClCl → CC(=O)Nc1ccc(CN)cc1Cl + Cl,-30.7
CC(=O)Nc1ccc(Cl)cc1 + O[N+](=O)[O-] → CC(=O)Nc1ccc(Cl)cc1[N+](=O)[O-] + O,-29.2
CC(=O)Nc1ccc(Cl)cc1 + O[N+](=O)[O-] → CC(=O)Nc1ccc(Cl)c([N+](=O)[O-])c1 + O,-23.3
CC(=O)Nc1ccc(N)cc1 + O[N+](=O)[O-] → CC(=O)Nc1ccc(N)c([N+](=O)[O-])c1 + O,-32.3
CC(=O)Nc1ccc(N)cc1 + ClCl → Nc1ccc(NC(=O)CCl)cc1 + Cl,-27.4
CC(=O)Nc1ccc(O)cc1 + C → CC + O=CNc1ccc(O)cc1,8.5
CC(=O)Nc1ccc(O)cc1 + ClCl → CC(=O)Nc1ccc(O)c(Cl)c1 + Cl,-30.6
CC(=O)Nc1ccc(OC(C)=O)cc1 + O → CC(=O)Nc1ccc(O)cc1 + CC(=O)O,-1.7
CC(=O)Nc1ccc(OC(C)=O)cc1 + ClCl → CC(=O)Nc1ccc(OC(C)=O)cc1Cl + Cl,-29.9
CC(=O)Nc1ccc([N+](=O)[O-])cc1 + 3 [H][H] → CC(=O)Nc1ccc(N)cc1 + 2 O,-107.6
CC(=O)Nc1ccc([N+](=O)[O-])cc1 + C → CC + O=CNc1ccc([N+](=O)[O-])cc1,9.1